Calculated enthalpies of isomers of C10H11BrClNO (gas phase, 298.15 K, ±0.03 eV)

| isomer | ΔH relative to the lowest isomer listed (eV) |
| --- | --- |
| CO/C(Cc1ccc(Cl)cc1)=N/CBr | 1.285 |
| NC(=O)[C@H](Br)CCc1ccc(Cl)cc1 | 0.000 |
| CN(Cc1ccc(Cl)cc1)C(=O)CBr | 0.651 |